Computed electron affinities of radicals (isolated molecules, 298.15 K, ±0.5 kcal/mol)

radical                   anion                      electron affinity (kcal/mol)
CC(=O)NN1CCC([NH])CC1=O   CC(=O)NN1CCC([NH-])CC1=O   34.9
[CH2]C(=O)NN1CCC(N)CC1=O  [CH2-]C(=O)NN1CCC(N)CC1=O  48.6
CC(=O)NN1CCC(N)[CH]C1=O   CC(=O)NN1CCC(N)[CH-]C1=O   49.1
CC(=O)[N]N1CCC(N)CC1=O    CC(=O)[N-]N1CCC(N)CC1=O    62.8